# Bond lengths and angles of NC(=O)OB(O)[C@]1(F)[C@H]2C[C@](Br)(C(=O)O)CC[C@H]2[C@H]1Cl, computed (isolated molecules, atoms numbered as in the SMILES, hydrogens last)

| bond | length (Å) |
| --- | --- |
| N1-C2 | 1.342 |
| C2=O3 | 1.215 |
| C2-O4 | 1.356 |
| O4-B5 | 1.391 |
| B5-O6 | 1.341 |
| B5-C7 | 1.583 |
| C7-F8 | 1.381 |
| C7-C9 | 1.557 |
| C9-C10 | 1.530 |
| C10-C11 | 1.519 |
| C11-Br12 | 1.967 |
| C11-C13 | 1.520 |
| C13=O14 | 1.203 |
| C13-O15 | 1.345 |
| C11-C16 | 1.522 |
| C16-C17 | 1.531 |
| C17-C18 | 1.523 |
| C18-C19 | 1.546 |
| C19-Cl20 | 1.776 |
| C19-C7 | 1.555 |
| C18-C9 | 1.554 |

| angle | value (degrees) |
| --- | --- |
| N1-C2-O3 | 124.9 |
| N1-C2-O4 | 110.6 |
| O3-C2-O4 | 124.5 |
| C2-O4-B5 | 122.0 |
| O4-B5-O6 | 123.9 |
| O4-B5-C7 | 116.2 |
| O6-B5-C7 | 119.8 |
| B5-C7-F8 | 110.4 |
| B5-C7-C9 | 111.7 |
| B5-C7-C19 | 113.1 |
| F8-C7-C9 | 115.1 |
| F8-C7-C19 | 115.7 |
| C9-C7-C19 | 89.3 |
| C7-C9-C10 | 113.3 |